**Bonds broken and formed (calculated, isolated molecules, 298.15 K, bond dissociation enthalpies in kJ/mol, from a machine-learned potential, ±2 kJ/mol)**

COC(=O)C(C)CC(C)=O + [H][H] -> COC=O + CCCC(C)=O; broken C-C in COC(=O)C(C)CC(C)=O 391.4, H-H in [H][H] 435.4; formed C-H in COC=O 415.9, C-H in CCCC(C)=O 413.8; ΔH 826.8 - 829.7 = -2.9 kJ/mol

COC(=O)C(C)CCc1ccccc1 + O -> COO + CC(C=O)CCc1ccccc1; broken O-C in COC(=O)C(C)CCc1ccccc1 419.3, O-H in O 496.4; formed O-O in COO 184.3, C-H in CC(C=O)CCc1ccccc1 372.0; ΔH 915.7 - 556.3 = 359.4 kJ/mol

COC(=O)C(C)CF + O -> COC(=O)C(C)(O)CF + [H][H]; broken C-H in COC(=O)C(C)CF 385.9, O-H in O 496.4; formed C-O in COC(=O)C(C)(O)CF 379.4, H-H in [H][H] 435.4; ΔH 882.3 - 814.8 = 67.5 kJ/mol